Effects of one substituent (calculated, gas phase, 298.15 K, machine-learned potential, ±2 kJ/mol)

Bond dissociation enthalpy

| substituent | molecule | product | bond dissociation enthalpy (kJ/mol) |
| --- | --- | --- | --- |
| 4-(trifluoromethyl)phenyl | CC(O)(C#N)c1ccc(C(F)(F)F)cc1 | C[C](O)c1ccc(C(F)(F)F)cc1 + [C]#N | 417 |
| ethynyl | C#CC(C)(O)C#N | C#C[C](C)O + [C]#N | 408 |
| mercapto | CC(O)(S)C#N | C[C](O)S + [C]#N | 447 |
| amino | CC(N)(O)C#N | C[C](N)O + [C]#N | 464 |
| methylthio | CSC(C)(O)C#N | CS[C](C)O + [C]#N | 454 |
| cyclobutyl | CC(O)(C#N)C1CCC1 | C[C](O)C1CCC1 + [C]#N | 477 |
| propynyl | CC#CC(C)(O)C#N | CC#C[C](C)O + [C]#N | 414 |
| trifluoromethoxy | CC(O)(C#N)OC(F)(F)F | C[C](O)OC(F)(F)F + [C]#N | 453 |
| 2-furyl | CC(O)(C#N)c1ccco1 | C[C](O)c1ccco1 + [C]#N | 404 |
| ethyl | CCC(C)(O)C#N | CC[C](C)O + [C]#N | 477 |
| isopropenyl | C=C(C)C(C)(O)C#N | C=C(C)[C](C)O + [C]#N | 415 |
| bromo | CC(O)(Br)C#N | C[C](O)Br + [C]#N | 453 |

| substituent | molecule | product | bond dissociation enthalpy (kJ/mol) |
| --- | --- | --- | --- |
| amino | CS(=O)(=O)OCC(O)CN | CS(=O)(=O)OC[CH]CN + [OH] | 416 |
| chloro | CS(=O)(=O)OCC(O)CCl | CS(=O)(=O)OC[CH]CCl + [OH] | 404 |
| tert-butyl | CC(C)(C)CC(O)COS(C)(=O)=O | CC(C)(C)C[CH]COS(C)(=O)=O + [OH] | 397 |
| ethyl | CCCC(O)COS(C)(=O)=O | CCC[CH]COS(C)(=O)=O + [OH] | 407 |
| H | CC(O)COS(C)(=O)=O | C[CH]COS(C)(=O)=O + [OH] | 405 |
| acetyl | CC(=O)CC(O)COS(C)(=O)=O | CC(=O)C[CH]COS(C)(=O)=O + [OH] | 406 |
| ethynyl | C#CCC(O)COS(C)(=O)=O | C#CC[CH]COS(C)(=O)=O + [OH] | 409 |
| methoxy | COCC(O)COS(C)(=O)=O | COC[CH]COS(C)(=O)=O + [OH] | 407 |

Proton affinity

| substituent | molecule | product | proton affinity (kJ/mol) |
| --- | --- | --- | --- |
| ethynyl | C#Cc1cccc(Cl)n1 | C#Cc1cccc(Cl)[nH+]1 | 906 |
| phenyl | Clc1cccc(-c2ccccc2)n1 | Clc1cccc(-c2ccccc2)[nH+]1 | 930 |
| nitro | O=[N+]([O-])c1cccc(Cl)n1 | O=[N+]([O-])c1cccc(Cl)[nH+]1 | 850 |
| carbamoyl | NC(=O)c1cccc(Cl)n1 | NC(=O)c1cccc(Cl)[nH+]1 | 895 |
| formyl | O=Cc1cccc(Cl)n1 | O=Cc1cccc(Cl)[nH+]1 | 887 |
| cyclopropyl | Clc1cccc(C2CC2)n1 | Clc1cccc(C2CC2)[nH+]1 | 923 |
| ethyl | CCc1cccc(Cl)n1 | CCc1cccc(Cl)[nH+]1 | 923 |
| vinyl | C=Cc1cccc(Cl)n1 | C=Cc1cccc(Cl)[nH+]1 | 914 |
| H | Clc1ccccn1 (2-chloropyridine) | Clc1cccc[nH+]1 | 902 |
| trifluoromethyl | FC(F)(F)c1cccc(Cl)n1 | FC(F)(F)c1cccc(Cl)[nH+]1 | 862 |
| acetyl | CC(=O)c1cccc(Cl)n1 | CC(=O)c1cccc(Cl)[nH+]1 | 904 |
| amino | Nc1cccc(Cl)n1 | Nc1cccc(Cl)[nH+]1 | 920 |